One bond to hydrogen stretched or pressed, computed positions (Å) and forces (eV/Å, ±0.009). Atoms in the order of the SMILES, hydrogens last

| molecule | bond | relaxed length (Å) | length (Å) | force on H, away from its neighbour (eV/Å) | energy above the relaxed shape (eV) |
| --- | --- | --- | --- | --- | --- |
| CC(=O)NC[C@H](CC=O)[S@@](C)=O | C1–H15 | 1.087 | 1.413 | -4.550 | 0.999 |
| C=CCC/N=C\c1ccc(C(F)(F)F)cc1 | C4–H23 | 1.091 | 1.309 | -3.832 | 0.515 |
| F/C=C/C=C\C=C/Br | C5–H12 | 1.081 | 0.995 | 3.845 | 0.151 |
| CCN(C(=O)O)C(=O)OC | C10–H18 | 1.083 | 1.191 | -2.763 | 0.166 |
| COC(CC(=O)O)(OC)SC | O7–H17 | 0.965 | 0.850 | 8.795 | 0.445 |
| COC(=O)c1ccc(-c2ccc(Cl)cc2)[nH]1 | C6–H20 | 1.075 | 1.290 | -4.380 | 0.573 |
| O=[N+]([O-])c1ncccc1[C@H]1CO1 | C10–H16 | 1.081 | 0.994 | 3.887 | 0.154 |
| N#C[C@H](C=O)/C=C\CF | C6–H12 | 1.081 | 1.405 | -4.746 | 1.040 |

CC(=O)NC[C@H](CC=O)[S@@](C)=O

25
positions, forces
C -2.258 2.270 -1.776 -0.215 1.886 3.140
C -1.098 1.309 -1.815 0.247 0.108 0.482
O -0.945 0.516 -2.733 -0.147 0.062 -0.080
N -0.234 1.394 -0.774 -0.002 -0.020 -0.025
C 0.928 0.544 -0.677 -0.024 0.015 -0.002
C 0.710 -0.685 0.198 -0.004 -0.017 0.008
C -0.489 -1.517 -0.215 0.021 0.009 0.011
C -0.524 -2.844 0.485 0.027 -0.013 0.010
O 0.313 -3.201 1.283 -0.018 0.011 -0.017
S 0.492 -0.154 1.959 -0.003 0.010 -0.006
C 2.159 -0.522 2.502 -0.003 0.036 -0.002
O 0.376 1.334 1.949 0.007 -0.014 0.002
H -2.153 2.966 -2.606 -0.003 0.193 0.208
H -3.179 1.712 -1.925 -0.056 0.115 0.246
H -2.332 2.999 -0.568 0.201 -2.330 -3.903
H -0.442 1.963 0.029 -0.020 -0.003 -0.045
H 1.758 1.132 -0.288 -0.007 -0.005 -0.006
H 1.171 0.209 -1.684 0.020 -0.013 -0.021
H 1.604 -1.307 0.171 0.004 -0.005 0.003
H -1.430 -0.998 -0.011 -0.016 0.010 0.005
H -0.488 -1.688 -1.296 -0.002 -0.006 -0.007
H -1.370 -3.504 0.231 -0.006 0.000 -0.002
H 2.865 0.014 1.869 0.001 -0.001 0.003
H 2.308 -1.598 2.448 -0.001 -0.030 -0.001
H 2.238 -0.174 3.528 -0.002 0.001 0.001

C=CCC/N=C\c1ccc(C(F)(F)F)cc1

28
positions, forces
C 2.586 0.404 2.728 -0.008 0.011 -0.007
C 2.415 1.272 1.731 -0.043 -0.023 -0.009
C 3.127 1.200 0.417 0.117 0.005 -0.219
C 2.181 0.976 -0.763 1.694 0.085 -2.699
N 1.279 2.108 -0.895 0.280 -0.111 -0.091
C 0.016 1.956 -0.888 -0.079 -0.003 -0.023
C -0.797 0.718 -0.739 0.007 -0.038 0.020
C -1.827 0.500 -1.652 -0.020 0.008 -0.032
C -2.630 -0.631 -1.565 0.005 -0.008 0.009
C -2.417 -1.539 -0.536 -0.004 0.001 0.001
C -3.256 -2.776 -0.412 0.017 0.011 0.007
F -4.239 -2.816 -1.314 -0.010 -0.005 -0.010
F -2.520 -3.884 -0.577 -0.002 -0.007 -0.005
F -3.821 -2.870 0.798 -0.002 0.006 0.009
C -1.414 -1.318 0.403 -0.009 -0.026 0.005
C -0.607 -0.196 0.302 0.013 0.040 -0.023
H 3.279 -0.422 2.640 0.003 -0.004 -0.001
H 2.047 0.503 3.660 0.008 -0.001 -0.007
H 1.715 2.091 1.854 -0.015 0.017 0.006
H 3.859 0.391 0.439 0.001 0.010 0.002
H 3.663 2.135 0.241 0.000 -0.012 0.020
H 1.674 0.013 -0.669 0.114 0.014 -0.187
H 2.894 0.951 -1.861 -2.101 0.050 3.205
H -0.571 2.860 -1.051 0.023 -0.020 0.018
H -1.998 1.216 -2.445 0.006 -0.005 0.012
H -3.417 -0.801 -2.284 0.002 0.002 0.000
H -1.267 -2.021 1.211 -0.005 0.009 -0.007
H 0.162 -0.020 1.041 0.005 -0.003 0.008

F/C=C/C=C\C=C/Br

14
positions, forces
F -0.121 -2.548 -2.949 -0.002 -0.003 -0.003
C -0.790 -1.636 -2.234 -0.010 -0.009 -0.020
C -0.213 -0.986 -1.225 -0.033 0.017 0.010
C -0.943 0.000 -0.456 0.096 -0.060 -0.025
C -0.462 0.713 0.584 2.237 -2.392 -1.652
C 0.881 0.612 1.109 0.092 -0.053 -0.014
C 1.377 1.302 2.144 -0.027 -0.014 -0.028
Br 0.396 2.563 3.137 -0.012 -0.002 -0.011
H -1.809 -1.505 -2.571 0.002 0.001 0.002
H 0.817 -1.217 -0.995 0.015 0.000 0.004
H -1.970 0.172 -0.753 -0.018 0.008 0.004
H -1.068 1.362 1.033 -2.356 2.503 1.722
H 1.573 -0.078 0.642 0.008 0.003 0.007
H 2.389 1.189 2.495 0.005 0.001 0.004

CCN(C(=O)O)C(=O)OC

19
positions, forces
C 2.014 -0.958 0.398 0.001 0.011 0.011
C 0.584 -1.412 0.178 -0.003 -0.020 0.001
N -0.388 -0.409 0.639 -0.004 -0.010 0.016
C -0.772 -0.491 2.008 0.007 -0.011 0.026
O -0.318 -1.351 2.709 -0.006 0.014 -0.021
O -1.632 0.417 2.430 0.005 -0.012 0.005
C -0.805 0.602 -0.183 -0.037 0.067 0.004
O -1.598 1.479 0.126 0.021 -0.027 -0.011
O -0.244 0.534 -1.388 0.037 0.012 -0.107
C -0.653 1.575 -2.290 1.274 -0.490 -2.084
H 2.195 -0.779 1.456 -0.006 -0.005 -0.002
H 2.705 -1.727 0.058 0.003 -0.002 -0.001
H 2.220 -0.044 -0.156 0.004 0.002 -0.008
H 0.378 -2.313 0.747 0.001 0.017 -0.009
H 0.387 -1.602 -0.871 0.001 -0.007 -0.003
H -1.847 1.022 1.685 -0.007 0.011 -0.006
H -1.725 1.531 -2.453 0.032 -0.035 -0.078
H -0.059 1.359 -3.300 -1.382 0.509 2.338
H -0.386 2.547 -1.885 0.058 -0.021 -0.070

COC(CC(=O)O)(OC)SC

23
positions, forces
C 1.202 -1.558 1.598 -0.016 0.000 -0.031
O 0.347 -1.496 0.459 0.024 -0.019 0.016
C -0.115 -0.227 0.128 -0.012 0.026 0.023
C 0.984 0.827 -0.044 0.020 -0.009 0.005
C 1.988 0.454 -1.099 -0.168 0.016 0.236
O 2.840 -0.385 -0.977 -0.014 0.054 -0.062
O 1.844 1.191 -2.219 -5.789 2.807 5.642
O -0.935 0.324 1.119 0.015 -0.001 -0.012
C -2.021 -0.497 1.532 -0.023 0.033 -0.018
S -0.996 -0.575 -1.439 0.006 -0.011 -0.012
C -1.638 1.070 -1.791 -0.021 0.007 -0.001
H 1.234 -2.603 1.886 -0.001 -0.003 -0.001
H 0.800 -0.966 2.420 -0.003 0.003 0.014
H 2.205 -1.222 1.342 0.007 0.001 0.000
H 0.512 1.774 -0.286 0.012 -0.011 -0.002
H 1.503 0.937 0.906 -0.009 -0.004 0.000
H 2.424 0.901 -2.769 5.942 -2.857 -5.825
H -2.706 -0.679 0.704 0.008 -0.005 0.012
H -1.668 -1.453 1.915 0.007 -0.022 0.012
H -2.524 0.056 2.319 0.000 -0.006 -0.001
H -0.855 1.736 -2.145 0.004 0.000 -0.002
H -2.122 1.484 -0.909 0.004 0.000 0.001
H -2.380 0.946 -2.577 0.006 0.002 0.004

COC(=O)c1ccc(-c2ccc(Cl)cc2)[nH]1

26
positions, forces
C 4.157 -1.084 -3.182 -0.010 0.003 0.060
O 2.917 -0.444 -2.861 -0.004 -0.008 0.020
C 2.438 -0.749 -1.649 0.071 -0.039 -0.020
O 2.988 -1.499 -0.870 -0.036 0.033 -0.023
C 1.178 -0.081 -1.362 0.130 -0.011 -0.157
C 0.392 0.809 -2.067 0.703 1.409 -3.718
C -0.712 1.121 -1.248 -0.041 0.090 -0.116
C -0.574 0.410 -0.063 0.029 -0.011 -0.016
C -1.433 0.360 1.116 -0.002 -0.026 0.016
C -1.435 -0.749 1.968 -0.039 0.050 0.015
C -2.250 -0.786 3.093 0.042 -0.008 -0.048
C -3.081 0.291 3.363 -0.018 0.006 0.019
Cl -4.100 0.253 4.761 0.001 -0.001 -0.004
C -3.106 1.401 2.528 0.049 -0.019 -0.050
C -2.280 1.431 1.413 -0.032 -0.007 0.049
N 0.575 -0.315 -0.158 -0.043 0.040 -0.032
H 4.932 -0.778 -2.484 -0.007 -0.003 -0.005
H 4.397 -0.760 -4.187 0.010 0.014 -0.039
H 4.047 -2.164 -3.141 -0.001 -0.012 -0.003
H 0.639 1.246 -3.255 -0.812 -1.500 4.034
H -1.538 1.764 -1.496 -0.006 0.003 0.001
H -0.816 -1.607 1.745 0.016 -0.020 -0.002
H -2.249 -1.645 3.746 -0.006 -0.002 0.008
H -3.755 2.232 2.758 -0.016 0.017 0.005
H -2.280 2.303 0.776 0.001 0.016 -0.012
H 0.993 -0.887 0.554 0.023 -0.016 0.020

O=[N+]([O-])c1ncccc1[C@H]1CO1

18
positions, forces
O -2.659 0.531 -0.100 0.015 -0.013 0.010
N -1.912 0.657 -1.065 0.011 0.009 0.026
O -2.256 0.688 -2.228 -0.011 -0.005 -0.018
C -0.464 0.767 -0.766 0.017 -0.001 0.005
N 0.206 1.503 -1.625 -0.051 -0.008 0.007
C 1.515 1.631 -1.418 0.051 -0.002 0.012
C 2.175 1.001 -0.371 -0.031 0.001 0.007
C 1.438 0.218 0.507 0.027 0.027 -0.026
C 0.061 0.093 0.335 0.029 -0.020 -0.053
C -0.722 -0.747 1.285 2.525 -1.755 -2.163
C -0.911 -2.176 1.031 0.053 0.019 0.011
O 0.050 -1.717 1.989 -0.001 -0.065 0.008
H 2.049 2.254 -2.123 0.001 0.003 -0.001
H 3.241 1.121 -0.247 0.004 -0.005 -0.003
H 1.906 -0.306 1.326 0.005 -0.011 0.006
H -1.400 -0.275 1.838 -2.654 1.831 2.171
H -0.484 -2.607 0.134 0.002 -0.006 0.006
H -1.773 -2.677 1.449 0.005 0.002 -0.004

N#C[C@H](C=O)/C=C\CF

15
positions, forces
N -1.096 -3.479 0.326 0.000 0.006 -0.007
C -0.872 -2.357 0.162 -0.015 -0.003 -0.003
C -0.570 -0.945 -0.084 0.086 -0.264 0.092
C -0.278 -0.759 -1.583 0.054 0.024 0.001
O 0.572 -0.025 -2.002 -0.007 -0.004 -0.010
C 0.535 -0.443 0.807 2.198 -2.825 2.037
C 0.897 0.831 0.946 0.225 -0.280 0.221
C 0.287 2.038 0.318 -0.075 0.024 -0.079
F -1.006 1.798 -0.131 0.013 0.016 0.000
H -1.492 -0.382 0.084 0.029 0.028 0.041
H -0.936 -1.336 -2.251 -0.006 -0.004 0.011
H 1.272 -1.427 1.488 -2.490 3.310 -2.318
H 1.751 1.047 1.578 -0.009 0.015 -0.015
H 0.228 2.853 1.039 0.009 -0.025 0.004
H 0.877 2.360 -0.541 -0.010 -0.019 0.023